Calculated enthalpies of isomers (gas phase, 298.15 K, machine-learned potential, ±0.012 eV):

C21H27NOS

isomer: ΔH relative to the lowest isomer listed (eV)
CC(C)(C)[C@@H]1CCC[C@H]1CSc1ccccc1/N=C/c1ccco1: 0.000
CC(C)(C)[C@@H]1CCC[C@H]1CSc1ccccc1/N=C\c1ccco1: 0.025
CC(C)(C)[C@@H]1CCC[C@@H]1CSc1ccccc1/N=C/c1ccco1: 0.204
CC(C)(C)[C@@H]1CCC[C@@H]1CSc1ccccc1/N=C\c1ccco1: 0.255

C7H12BrNO

NC(=O)[C@@H]1CCCC[C@H]1Br: 0.000
NC(=O)[C@@H]1CCCC[C@@H]1Br: 0.055